Conformers of COC(=O)[C@@H](Sc1cc(O)sn1)N(C)c1nnc[nH]1 (computed, gas phase, atoms numbered as in the SMILES, hydrogens last, machine-learned potential, ±0.4 kJ/mol)

conformer: shape | energy above the lowest (kJ/mol)
1: C1-O2-C3-O4 1°; O2-C3-C5-S6 -156°; C3-C5-S6-C7 175°; C5-S6-C7-C8 62°; C8-C9-O10-H25 -34° | 0.0
2: C1-O2-C3-O4 1°; O2-C3-C5-S6 157°; C3-C5-S6-C7 -59°; C5-S6-C7-C8 171°; C8-C9-O10-H25 -1°; hydrogen bond N19-H···O4 2.23 Å | 3.5
3: C1-O2-C3-O4 1°; O2-C3-C5-S6 157°; C3-C5-S6-C7 -60°; C5-S6-C7-C8 173°; C8-C9-O10-H25 -179°; hydrogen bond N19-H···O4 2.24 Å | 5.0
4: C1-O2-C3-O4 6°; O2-C3-C5-S6 -39°; C3-C5-S6-C7 179°; C5-S6-C7-C8 74°; C8-C9-O10-H25 0°; hydrogen bond N19-H···N12 2.09 Å | 6.4
5: C1-O2-C3-O4 6°; O2-C3-C5-S6 -40°; C3-C5-S6-C7 179°; C5-S6-C7-C8 72°; C8-C9-O10-H25 179°; hydrogen bond N19-H···N12 2.10 Å | 8.3